**Geometry (computed, gas phase, Å, at the energy minimum)**

C=CC[C@@](N)(O)Br, C4H8BrNO:

Rotational constants (GHz): 2.408, 1.253, 0.993

15
C=CC[C@@](N)(O)Br C4H8BrNO
C -1.8645 -1.2491 0.7889
C -1.2477 -0.7469 -0.2819
C -0.5111 0.5555 -0.2596
C 0.9967 0.3810 -0.1284
N 1.6760 1.5989 -0.0532
O 1.3795 -0.3881 0.9281
Br 1.5708 -0.6525 -1.8741
H -2.3741 -2.2008 0.7481
H -1.8880 -0.7101 1.7274
H -1.2357 -1.3026 -1.2102
H -0.7151 1.1373 -1.1577
H -0.8091 1.1416 0.6119
H 1.5387 2.1554 -0.8828
H 2.6636 1.4541 0.1025
H 0.8200 -1.1738 0.9410

C=CC[C@@](N)(O)C(F)F, C5H9F2NO:

Rotational constants (GHz): 3.122, 0.993, 0.915

18
C=CC[C@@](N)(O)C(F)F C5H9F2NO
C -0.9404 -1.4494 2.1843
C -1.2292 -0.8248 1.0435
C -0.5865 0.4561 0.6116
C 0.2512 0.2668 -0.6495
N 1.3284 -0.6489 -0.3895
O -0.6499 -0.1340 -1.6685
C 0.9060 1.5831 -1.0501
F 1.5601 1.3938 -2.2371
F -0.0154 2.5462 -1.2614
H -1.4295 -2.3725 2.4592
H -0.2141 -1.0444 2.8770
H -1.9566 -1.2505 0.3637
H -1.3483 1.2023 0.3884
H 0.0567 0.8372 1.4050
H 1.8541 -0.8452 -1.2306
H 0.9630 -1.5179 -0.0233
H -0.1784 -0.1299 -2.5062
H 1.6288 1.9320 -0.3164

C=CC[C@@](N)(O)C1CCC1, C8H15NO:

Rotational constants (GHz): 2.965, 0.750, 0.706

25
C=CC[C@@](N)(O)C1CCC1 C8H15NO
C -3.4131 1.4402 0.7030
C -2.7137 0.4629 0.1257
C -1.3296 0.6306 -0.4115
C -0.2834 -0.1535 0.3942
N -0.2442 0.1751 1.8064
O -0.6639 -1.5176 0.2841
C 1.0996 0.0827 -0.1951
C 2.2918 -0.7599 0.3088
C 2.8190 -0.7894 -1.1428
C 1.3937 -0.4322 -1.6196
H -3.0111 2.4421 0.7896
H -4.4079 1.2699 1.0892
H -3.1391 -0.5303 0.0540
H -1.0489 1.6856 -0.4052
H -1.2849 0.2759 -1.4437
H 0.3101 1.0044 1.9695
H -1.1797 0.3524 2.1542
H -0.2871 -1.9511 1.0551
H 1.3359 1.1482 -0.1241
H 2.9276 -0.3348 1.0817
H 1.9602 -1.7488 0.6229
H 3.5149 0.0277 -1.3270
H 3.2563 -1.7170 -1.5041
H 1.2898 0.2655 -2.4478
H 0.8077 -1.3285 -1.8176